**Calculated enthalpies of isomers of C14H17F3N2O2 (gas phase, 298.15 K, ±0.013 eV)**

isomer,enthalpy above the lowest of these (eV)
FC(F)(F)[C@H]1CCC[C@@H]2CCOC[C@]21Oc1ccnnc1,0.000
FC(F)(F)[C@H]1CCC[C@H]2CCOC[C@@]21Oc1ccnnc1,0.046
FC(F)(F)[C@H]1CCC[C@@H]2CCOC[C@@]21Oc1ccnnc1,0.123
FC(F)(F)[C@H]1CCC[C@H]2CCOC[C@]21Oc1ccnnc1,0.131